**Reaction enthalpies from bond strengths (calculated, gas phase, 298.15 K, bond dissociation enthalpies in kJ/mol, ±2 kJ/mol)**

OCCC1C=CCC=C1 + ClCl → OC(Cl)CC1C=CCC=C1 + Cl: ΔH -141 kJ/mol
  broken: C-H in OCCC1C=CCC=C1 396, Cl-Cl in ClCl 242
  formed: C-Cl in OC(Cl)CC1C=CCC=C1 348, H-Cl in Cl 431

C#CCNC(=O)OCNC(C)=O + Cl → C#CCNC(=O)OCNC(=O)CCl + [H][H]: ΔH 88 kJ/mol
  broken: C-H in C#CCNC(=O)OCNC(C)=O 412, Cl-H in Cl 431
  formed: C-Cl in C#CCNC(=O)OCNC(=O)CCl 320, H-H in [H][H] 435